# Bond lengths and angles (computed, isolated molecules, atoms numbered as in the SMILES, hydrogens last)

## C[C@@H](CC[C@@H](O)OC(F)(F)F)c1nncc(Sc2nnoc2F)n1

bond,length (Å)
C1-C2,1.529
C2-C3,1.528
C3-C4,1.523
C4-C5,1.508
C5-O6,1.384
C5-O7,1.454
O7-C8,1.335
C8-F9,1.339
C8-F10,1.348
C8-F11,1.318
C2-C12,1.502
C12:N13,1.329
N13:N14,1.340
N14:C15,1.319
C15:C16,1.405
C16-S17,1.768
S17-C18,1.726
C18:N19,1.377
N19:N20,1.237
N20:O21,1.520
O21:C22,1.296
C22-F23,1.295
C16:N24,1.311
N24:C12,1.348
C22:C18,1.364
C1-H25,1.089
C1-H26,1.090
C1-H27,1.089
C2-H28,1.091
C3-H29,1.091
C3-H30,1.090
C4-H31,1.091
C4-H32,1.091
C5-H33,1.091
O6-H34,0.960
C15-H35,1.081

angle,value (degrees)
C1-C2-C3,110.6
C1-C2-C12,109.1
C3-C2-C12,111.6
C2-C3-C4,112.5
C3-C4-C5,113.1
C4-C5-O6,109.2
C4-C5-O7,106.9
O6-C5-O7,110.4
C5-O7-C8,115.0
O7-C8-F9,112.7
O7-C8-F10,112.5
O7-C8-F11,109.2
F9-C8-F10,105.9
F9-C8-F11,108.2

## CCO[C@@H](c1cn[nH]c1)c1ccc2nnsc2c1

bond,length (Å)
C1-C2,1.508
C2-O3,1.418
O3-C4,1.414
C4-C5,1.500
C5:C6,1.410
C6:N7,1.329
N7:N8,1.343
N8:C9,1.349
C4-C10,1.514
C10:C11,1.415
C11:C12,1.375
C12:C13,1.402
C13:N14,1.380
N14:N15,1.270
N15:S16,1.717
S16:C17,1.707
C17:C18,1.403
C9:C5,1.380
C18:C10,1.380
C17:C13,1.400
C1-H19,1.088
C1-H20,1.089
C1-H21,1.088
C2-H22,1.096
C2-H23,1.094
C4-H24,1.099
C6-H25,1.078
N8-H26,1.003
C9-H27,1.076
C11-H28,1.082
C12-H29,1.080
C18-H30,1.078

angle,value (degrees)
C1-C2-O3,107.8
C2-O3-C4,113.1
O3-C4-C5,112.6
O3-C4-C10,108.1
C5-C4-C10,111.6
C4-C5-C6,128.3
C4-C5-C9,127.5
C6-C5-C9,104.2
C5-C6-N7,112.1
C6-N7-N8,103.9
N7-N8-C9,113.5
N8-C9-C5,106.3
C4-C10-C11,118.2
C4-C10-C18,121.0